## Calculated electron affinities of radicals (isolated molecules, 298.15 K, ±0.02 eV)

radical	anion	electron affinity (eV)
O=C([CH]O)C=CCC1CC1	O=C(C=CCC1CC1)[CH-]O	1.701
[O]CC(=O)C=CCC1CC1	O=C(C=CCC1CC1)C[O-]	2.289
COC([O])(O)Cc1ccccc1	COC([O-])(O)Cc1ccccc1	3.241
COCCC([O])(OC)c1ccc(OC)cc1	COCCC([O-])(OC)c1ccc(OC)cc1	2.840
CN(C)C1[CH]C(=O)N(Br)CC1	CN(C)C1[CH-]C(=O)N(Br)CC1	2.037